Proton affinities (computed, isolated molecules, 298.15 K, from a machine-learned potential, ±2 kJ/mol)

**O=S(=O)(Nc1nn[nH]n1)C1CNc2cnncc21**

ion formed	atom	proton affinity (kJ/mol)
O=S(=O)(Nc1nn[nH]n1)C1CNc2cn[nH+]cc21	N	987.4
O=S(=O)(Nc1nn[nH]n1)C1CNc2c[nH+]ncc21	N	960.7
O=S(=O)(Nc1n[nH]n[nH+]1)C1CNc2cnncc21	N	888.9
O=S(=O)(Nc1nn[nH]n1)C1C[NH2+]c2cnncc21	N	882.7
O=S(=O)(Nc1nn[nH][nH+]1)C1CNc2cnncc21	N	840.4
O=S(=O)(Nc1n[nH][nH+]n1)C1CNc2cnncc21	N	805.8

**FC(F)(F)OC=CCS**

ion formed	atom	proton affinity (kJ/mol)
FC(F)(F)OC=CC[SH2+]	S	774.5
FC(F)(F)[OH+]C=CCS	O	672.6

**CN(C)N1CCC(CO)CC1=O**

ion formed	atom	proton affinity (kJ/mol)
CN(C)N1CCC(CO)CC1=[OH+]	O	976.1
C[NH+](C)N1CCC(CO)CC1=O	N	974.7